Electron affinities of radicals, computed (isolated molecules, 298.15 K, ±0.02 eV)

| radical | anion | electron affinity (eV) |
| --- | --- | --- |
| COC(=O)CC(=O)[CH]N | COC(=O)CC(=O)[CH-]N | 1.329 |
| COC(=O)CC(=O)C[NH] | COC(=O)CC(=O)C[NH-] | 1.501 |
| COC(=O)CC(=O)[CH]F | COC(=O)CC(=O)[CH-]F | 2.031 |
| CC[CH]C(=O)C[N+](=O)[O-] | CC[CH-]C(=O)C[N+](=O)[O-] | 2.381 |
| COC(=O)[CH]C(=O)CN | COC(=O)[CH-]C(=O)CN | 2.916 |
| COC(=O)[CH]C(=O)CF | COC(=O)[CH-]C(=O)CF | 3.044 |